# Conformers of CS(=O)(=O)N1CCN(CN)CC1 (computed, isolated molecules, atoms numbered as in the SMILES, hydrogens last, machine-learned potential, ±0.1 kcal/mol)

conformer,shape,energy above the lowest (kcal/mol)
1,C1-S2-N5-C6 -71°; C7-N8-C9-N10 169°; N8-C9-N10-H22 71°; S2 on N5 equatorial; C9 on N8 equatorial,0.00
2,C1-S2-N5-C6 -69°; C7-N8-C9-N10 67°; N8-C9-N10-H22 72°; S2 on N5 equatorial; C9 on N8 equatorial,0.08
3,C1-S2-N5-C6 -69°; C7-N8-C9-N10 -61°; N8-C9-N10-H22 -89°; S2 on N5 equatorial; C9 on N8 equatorial,1.00
4,C1-S2-N5-C6 -78°; C7-N8-C9-N10 -168°; N8-C9-N10-H22 -71°; S2 on N5 axial; C9 on N8 equatorial,1.91
5,C1-S2-N5-C6 85°; C7-N8-C9-N10 -65°; N8-C9-N10-H22 -62°; S2 on N5 equatorial; C9 on N8 equatorial,1.96